Conformers (calculated, gas phase, atoms numbered as in the SMILES, hydrogens last, from a machine-learned potential, ±0.004 eV):

O=C(O)/C=C\[C@@H]1CO1

conformer  shape                                                                                 relative energy (eV)
1          O1-C2-O3-H9 0°; O1-C2-C4-C5 8°; C4-C5-C6-C7 -140°                                     0.000
2          O1-C2-O3-H9 0°; O1-C2-C4-C5 -175°; C4-C5-C6-C7 -140°                                  0.064
3          O1-C2-O3-H9 179°; O1-C2-C4-C5 -174°; C4-C5-C6-C7 63°; hydrogen bond O3-H···O8 1.67 Å  0.185

NC[C@@H]1NCc2nscc2[C@@H]1Cl

conformer  shape                                relative energy (eV)
1          H13-N1-C2-C3 -86°; N1-C2-C3-N4 175°  0.000
2          H13-N1-C2-C3 175°; N1-C2-C3-N4 -67°  0.013
3          H13-N1-C2-C3 -65°; N1-C2-C3-N4 -64°  0.031
4          H13-N1-C2-C3 -66°; N1-C2-C3-N4 177°  0.050
5          H13-N1-C2-C3 165°; N1-C2-C3-N4 -63°  0.056